Relaxed molecules: calculated positions (Å); atoms in the order of the SMILES, hydrogens last

| atom | x (Å) | y (Å) | z (Å) |
| --- | --- | --- | --- |
| C1 | -3.688 | -2.495 | 0.110 |
| O2 | -4.038 | -1.126 | 0.048 |
| C3 | -3.731 | -0.443 | 1.250 |
| C4 | -2.262 | -0.333 | 1.479 |
| C5 | -1.483 | -0.551 | 2.592 |
| C6 | -0.143 | -0.255 | 2.237 |
| C7 | -0.135 | 0.122 | 0.908 |
| C8 | 0.973 | 0.488 | 0.035 |
| C9 | 2.173 | 0.953 | 0.587 |
| C10 | 3.241 | 1.299 | -0.223 |
| C11 | 3.124 | 1.199 | -1.607 |
| C12 | 4.301 | 1.535 | -2.469 |
| F13 | 3.945 | 1.800 | -3.731 |
| F14 | 5.183 | 0.524 | -2.520 |
| F15 | 4.968 | 2.601 | -2.011 |
| C16 | 1.941 | 0.743 | -2.173 |
| C17 | 0.876 | 0.388 | -1.356 |
| N18 | -1.435 | 0.068 | 0.468 |
| H19 | -4.233 | -2.998 | 0.914 |
| H20 | -3.964 | -2.937 | -0.842 |
| H21 | -2.616 | -2.627 | 0.277 |
| H22 | -4.189 | -0.939 | 2.111 |
| H23 | -4.186 | 0.542 | 1.142 |
| H24 | -1.841 | -0.889 | 3.549 |
| H25 | 0.726 | -0.349 | 2.865 |
| H26 | 2.258 | 1.059 | 1.659 |
| H27 | 4.159 | 1.662 | 0.216 |
| H28 | 1.852 | 0.660 | -3.246 |
| H29 | -0.026 | 0.005 | -1.814 |
| H30 | -1.752 | 0.291 | -0.458 |

Bonds of each atom but hydrogen, with their lengths:
C1: O2 1.414, H19 1.094, H20 1.085, H21 1.093
O2: C1 1.414, C3 1.416
C3: O2 1.416, C4 1.491, H22 1.094, H23 1.090
C4: C3 1.491, C5 1.376, N18 1.366
C5: C4 1.376, C6 1.417, H24 1.076
C6: C5 1.417, C7 1.381, H25 1.076
C7: C6 1.381, C8 1.457, N18 1.374
C8: C7 1.457, C9 1.400, C17 1.398
C9: C8 1.400, C10 1.384, H26 1.081
C10: C9 1.384, C11 1.393, H27 1.080
C11: C10 1.393, C12 1.497, C16 1.388
C12: C11 1.497, F13 1.338, F14 1.343, F15 1.338
F13: C12 1.338
F14: C12 1.343
F15: C12 1.338
C16: C11 1.388, C17 1.388, H28 1.080
C17: C8 1.398, C16 1.388, H29 1.082
N18: C4 1.366, C7 1.374, H30 1.004

Aromatic bonds: C4:C5, C4:N18, C5:C6, C6:C7, C7:N18, C8:C9, C8:C17, C9:C10, C10:C11, C11:C16, C16:C17

SMILES: COCc1ccc(-c2ccc(C(F)(F)F)cc2)[nH]1

| atom | x (Å) | y (Å) | z (Å) |
| --- | --- | --- | --- |
| C1 | -2.462 | -3.214 | -0.032 |
| C2 | -2.393 | -1.941 | 0.357 |
| C3 | -1.749 | -0.857 | -0.450 |
| C4 | -0.535 | -0.259 | 0.270 |
| C5 | -0.906 | 0.417 | 1.546 |
| C6 | -0.353 | 0.140 | 2.726 |
| S7 | 0.208 | 0.943 | -0.893 |
| C8 | 1.636 | 1.419 | -0.006 |
| C9 | 2.739 | 1.899 | -0.602 |
| Si10 | 2.978 | 2.014 | -2.442 |
| H11 | -2.052 | -3.534 | -0.981 |
| H12 | -2.931 | -3.966 | 0.586 |
| H13 | -2.807 | -1.655 | 1.316 |
| H14 | -2.465 | -0.052 | -0.638 |
| H15 | -1.437 | -1.251 | -1.418 |
| H16 | 0.201 | -1.043 | 0.456 |
| H17 | -1.671 | 1.184 | 1.468 |
| H18 | -0.655 | 0.658 | 3.624 |
| H19 | 0.414 | -0.619 | 2.819 |
| H20 | 1.547 | 1.347 | 1.073 |
| H21 | 3.534 | 2.229 | 0.058 |
| H22 | 2.903 | 0.674 | -3.056 |
| H23 | 1.951 | 2.871 | -3.068 |
| H24 | 4.308 | 2.598 | -2.710 |

Bonds of each atom but hydrogen, with their lengths:
C1: C2 1.333, H11 1.082, H12 1.080
C2: C1 1.333, C3 1.497, H13 1.083
C3: C2 1.497, C4 1.533, H14 1.094, H15 1.091
C4: C3 1.533, C5 1.491, S7 1.830, H16 1.091
C5: C4 1.491, C6 1.332, H17 1.086
C6: C5 1.332, H18 1.080, H19 1.083
S7: C4 1.830, C8 1.747
C8: S7 1.747, C9 1.342, H20 1.085
C9: C8 1.342, Si10 1.859, H21 1.085
Si10: C9 1.859, H22 1.476, H23 1.477, H24 1.477

Double bonds: C1=C2, C5=C6, C8=C9

C4 [C@H]: H16, C5, S7 anticlockwise seen from C3
C8=C9 Z: S7 and Si10 on the same side

SMILES: C=CC[C@H](C=C)S/C=C\[SiH3]